Enthalpies of isomers of C11H13ClO3S (calculated, gas phase, 298.15 K, ±1.1 kJ/mol)

| isomer | enthalpy above the lowest of these (kJ/mol) |
| --- | --- |
| CC(=O)O[C@H](Cc1ccc(Cl)cc1)[S@@](C)=O | 0.1 |
| CC(=O)O[C@H](Cc1ccc(Cl)cc1)[S@](C)=O | 0.0 |